Vibrations (computed, gas phase, harmonic):

CO[C@H]1C[C@@H](SC)C[C@H](NC(C)=O)S1, C9H17NO2S2:

Vibrational wavenumbers, cm⁻¹: 33, 41, 46, 52, 75, 80, 114, 151, 161, 172, 187, 196, 241, 261, 282, 295, 331, 377, 422, 439, 455, 472, 529, 580, 611, 650, 696, 740, 748, 857, 884, 902, 950, 975, 981, 993, 1008, 1023, 1059, 1065, 1099, 1112, 1145, 1167, 1186, 1190, 1216, 1225, 1239, 1276, 1293, 1307, 1324, 1347, 1360, 1368, 1394, 1399, 1405, 1476, 1478, 1480, 1482, 1487, 1491, 1495, 1500, 1513, 1515, 1744, 2982, 3012, 3025, 3044, 3045, 3054, 3058, 3064, 3082, 3099, 3121, 3133, 3144, 3146, 3148, 3154, 3635
Zero-point energy: 7.055 eV
Entropy at 298.15 K (vibrations below 60 cm^-1 counted as 60): 555.3 J/(mol K)
Rotational constants (GHz): 0.540, 0.440, 0.277

CO[C@H]1C[C@@H](SC)C[C@@H](NC(C)=O)S1, C9H17NO2S2:

Vibrational wavenumbers, cm⁻¹: 30, 47, 61, 66, 78, 107, 118, 140, 164, 187, 208, 216, 240, 277, 283, 309, 352, 376, 427, 439, 472, 507, 560, 587, 607, 666, 680, 731, 763, 815, 869, 911, 956, 973, 975, 985, 1003, 1014, 1048, 1060, 1070, 1129, 1139, 1145, 1185, 1195, 1206, 1223, 1255, 1289, 1300, 1311, 1319, 1353, 1356, 1362, 1380, 1384, 1406, 1474, 1474, 1480, 1483, 1492, 1494, 1498, 1499, 1520, 1543, 1737, 3016, 3026, 3046, 3051, 3057, 3061, 3064, 3085, 3087, 3112, 3116, 3134, 3139, 3144, 3151, 3152, 3601
Zero-point energy: 7.070 eV
Entropy at 298.15 K (vibrations below 60 cm^-1 counted as 60): 546.8 J/(mol K)
Rotational constants (GHz): 0.559, 0.456, 0.327

Fc1ccc([P@H]CS)cc1, C7H8FPS:

Vibrational wavenumbers, cm⁻¹: 38, 56, 100, 162, 230, 243, 267, 346, 385, 417, 418, 523, 606, 631, 640, 672, 726, 773, 834, 836, 846, 856, 909, 960, 968, 981, 1035, 1111, 1126, 1182, 1186, 1224, 1269, 1303, 1326, 1426, 1434, 1535, 1628, 1643, 2419, 2697, 3057, 3114, 3176, 3192, 3216, 3217
Zero-point energy: 3.530 eV
Entropy at 298.15 K (vibrations below 60 cm^-1 counted as 60): 421.6 J/(mol K)
Rotational constants (GHz): 1.841, 0.532, 0.476

C[Si](C)(C)[C@H](SC1CCCCC1)n1nc(S(C)(=O)=O)cc1CO, C15H28N2O3S2Si:

Vibrational wavenumbers, cm⁻¹: 18, 23, 37, 40, 50, 63, 68, 69, 93, 105, 116, 141, 146, 149, 156, 167, 176, 179, 189, 210, 213, 218, 230, 233, 263, 271, 286, 304, 319, 325, 338, 347, 372, 408, 426, 441, 455, 505, 508, 512, 566, 626, 646, 686, 690, 697, 703, 717, 736, 746, 760, 782, 796, 799, 810, 824, 838, 839, 864, 870, 876, 884, 903, 917, 932, 962, 971, 978, 1011, 1023, 1049, 1053, 1069, 1085, 1092, 1117, 1123, 1155, 1159, 1184, 1207, 1212, 1243, 1255, 1285, 1288, 1289, 1294, 1298, 1304, 1326, 1350, 1355, 1367, 1368, 1375, 1379, 1380, 1386, 1388, 1405, 1420, 1429, 1454, 1457, 1461, 1462, 1464, 1466, 1469, 1474, 1479, 1486, 1489, 1492, 1496, 1508, 1514, 1570, 3010, 3012, 3021, 3023, 3026, 3027, 3029, 3030, 3042, 3048, 3061, 3077, 3078, 3081, 3086, 3092, 3103, 3104, 3108, 3110, 3111, 3114, 3119, 3128, 3169, 3178, 3274, 3822
Zero-point energy: 11.539 eV
Entropy at 298.15 K (vibrations below 60 cm^-1 counted as 60): 751.6 J/(mol K)
Rotational constants (GHz): 0.256, 0.156, 0.127

CC(C)(C)c1coc(C(=O)OC(F)(F)F)n1, C9H10F3NO3:

Vibrational wavenumbers, cm⁻¹: 28, 36, 67, 67, 107, 119, 166, 206, 208, 233, 283, 285, 291, 330, 344, 355, 382, 436, 449, 449, 535, 574, 616, 622, 651, 677, 722, 786, 809, 843, 870, 892, 952, 959, 968, 982, 994, 1052, 1056, 1133, 1161, 1200, 1219, 1248, 1251, 1268, 1289, 1301, 1339, 1400, 1400, 1404, 1430, 1485, 1496, 1496, 1509, 1511, 1525, 1577, 1616, 1845, 3029, 3033, 3036, 3105, 3110, 3111, 3115, 3124, 3128, 3301
Zero-point energy: 5.182 eV
Entropy at 298.15 K (vibrations below 60 cm^-1 counted as 60): 519.1 J/(mol K)
Rotational constants (GHz): 1.190, 0.243, 0.219

Nc1cccc2c1[C@H]([N+](=O)[O-])CCC2, C10H12N2O2:

Vibrational wavenumbers, cm⁻¹: 35, 82, 101, 178, 220, 224, 289, 306, 325, 362, 401, 436, 470, 478, 511, 548, 566, 604, 639, 680, 718, 732, 786, 796, 851, 859, 880, 895, 910, 928, 985, 1011, 1042, 1090, 1102, 1114, 1146, 1186, 1188, 1208, 1233, 1253, 1301, 1328, 1335, 1347, 1369, 1377, 1389, 1394, 1408, 1478, 1489, 1504, 1509, 1520, 1602, 1640, 1649, 1692, 3015, 3040, 3064, 3082, 3093, 3102, 3127, 3173, 3182, 3200, 3548, 3661
Zero-point energy: 5.826 eV
Entropy at 298.15 K (vibrations below 60 cm^-1 counted as 60): 439.8 J/(mol K)
Rotational constants (GHz): 0.966, 0.739, 0.480